Tautomers (calculated, gas phase, 298.15 K, machine-learned potential, ±0.02 eV)

{"tautomer_a": "C=CCOC(=O)NCCc1ccccc1", "tautomer_b": "C=CCOC(O)=NCCc1ccccc1", "delta_h_a_to_b_ev": 0.871, "delta_g_a_to_b_ev": 0.860}
{"tautomer_a": "COC(=O)c1cc(C(C)=O)no1", "tautomer_b": "C=C(O)c1cc(C(=O)OC)on1", "delta_h_a_to_b_ev": 0.403, "delta_g_a_to_b_ev": 0.440}
{"tautomer_a": "CC(=O)NN1CCC(C2CC2)C1", "tautomer_b": "C=C(O)NN1CCC(C2CC2)C1", "delta_h_a_to_b_ev": 0.941, "delta_g_a_to_b_ev": 0.963}
{"tautomer_a": "CC(=O)NN1CCC(C2CC2)C1", "tautomer_b": "CC(O)=NN1CCC(C2CC2)C1", "delta_h_a_to_b_ev": 0.182, "delta_g_a_to_b_ev": 0.197}